Bonds broken and formed (calculated, isolated molecules, 298.15 K, bond dissociation enthalpies in kJ/mol, ±1.8 kJ/mol)

N#CCC=S + OO (hydrogen peroxide) → N#CO + OCC=S: ΔH -194.3 kJ/mol
  broken: C-C in N#CCC=S 408.4, O-O in OO (hydrogen peroxide) 209.5
  formed: C-O in N#CO 491.9, C-O in OCC=S 320.3